Calculated positions (Å), relaxed molecules. Atoms in the order of the SMILES, hydrogens last

{"atoms": ["C", "S", "O", "O", "C", "C", "C", "C", "N", "O", "H", "H", "H", "H", "H", "H", "H"],
 "positions": [[-1.18, 0.84, 2.4], [-1.54, 0.34, 0.74], [-2.86, 0.78, 0.41], [-1.17, -1.04, 0.62], [-0.42, 1.27, -0.26], [0.75, 0.74, -0.51], [1.83, 0.05, -0.75], [1.85, -1.04, -1.79], [0.68, -1.72, -1.9], [2.85, -1.26, -2.44], [-1.87, 0.28, 3.03], [-0.16, 0.58, 2.63], [-1.36, 1.91, 2.49], [-0.81, 2.17, -0.71], [2.76, 0.24, -0.24], [-0.03, -1.64, -1.19], [0.66, -2.5, -2.53]]}

SMILES: CS(=O)(=O)C=C=CC(N)=O

{"atoms": ["C", "C", "C", "C", "C", "C", "C", "C", "N", "C", "C", "N", "O", "H", "H", "H", "H", "H", "H", "H", "H", "H", "H", "H", "H", "H", "H"],
 "positions": [[-0.78, -2.25, 0.41], [0.75, -2.29, 0.32], [1.4, -1.24, 1.16], [1.9, 0.02, 0.51], [0.78, 0.78, -0.15], [-0.19, 1.42, 0.61], [-1.26, 2.08, 0.02], [-1.39, 2.12, -1.37], [-2.49, 2.73, -1.97], [-0.42, 1.48, -2.14], [0.65, 0.82, -1.54], [1.55, -1.3, 2.43], [1.03, -2.51, 2.94], [-1.16, -1.29, 0.04], [-1.22, -3.04, -0.2], [-1.11, -2.38, 1.44], [1.1, -3.27, 0.66], [1.06, -2.15, -0.71], [2.38, 0.64, 1.28], [2.65, -0.24, -0.23], [-0.12, 1.39, 1.69], [-2.0, 2.57, 0.64], [-2.33, 3.03, -2.91], [-2.9, 3.47, -1.42], [-0.5, 1.5, -3.22], [1.39, 0.33, -2.16], [1.24, -2.44, 3.88]]}

SMILES: CC/C(Cc1ccc(N)cc1)=N\O